**Conformers (computed, gas phase, atoms numbered as in the SMILES, hydrogens last, ±0.1 kcal/mol)**

N#C[C@@H]1C[C@H](C#N)C(=O)O1:

| conformer | shape | ΔE (kcal/mol) |
| --- | --- | --- |
| 1 | differs in other angles | 0.00 |
| 2 | differs in other angles | 0.66 |

C=C[C@@H](OC/C=C\CC)c1ccc(C)cc1:

| conformer | shape | ΔE (kcal/mol) |
| --- | --- | --- |
| 1 | C1-C2-C3-O4 0°; C2-C3-O4-C5 -169°; C3-O4-C5-C6 75°; O4-C5-C6-C7 -118°; C6-C7-C8-C9 128° | 0.00 |
| 2 | C1-C2-C3-O4 122°; C2-C3-O4-C5 -69°; C3-O4-C5-C6 -68°; O4-C5-C6-C7 125°; C6-C7-C8-C9 113° | 0.95 |
| 3 | C1-C2-C3-O4 -2°; C2-C3-O4-C5 -172°; C3-O4-C5-C6 179°; O4-C5-C6-C7 113°; C6-C7-C8-C9 107° | 1.02 |
| 4 | C1-C2-C3-O4 125°; C2-C3-O4-C5 -175°; C3-O4-C5-C6 62°; O4-C5-C6-C7 61°; C6-C7-C8-C9 -108° | 1.44 |
| 5 | C1-C2-C3-O4 126°; C2-C3-O4-C5 -169°; C3-O4-C5-C6 -176°; O4-C5-C6-C7 115°; C6-C7-C8-C9 104° | 1.46 |

Cc1cc(C(=O)Cc2nnco2)ccc1C(F)(F)F:

| conformer | shape | ΔE (kcal/mol) |
| --- | --- | --- |
| 1 | C3-C4-C5-O6 174°; C4-C5-C7-C8 -63°; C5-C7-C8-N9 120°; C14-C15-C16-F17 5° | 0.00 |
| 2 | C3-C4-C5-O6 177°; C4-C5-C7-C8 -67°; C5-C7-C8-N9 116°; C14-C15-C16-F17 -2° | 0.04 |
| 3 | C3-C4-C5-O6 5°; C4-C5-C7-C8 66°; C5-C7-C8-N9 -119°; C14-C15-C16-F17 125° | 0.10 |
| 4 | C3-C4-C5-O6 2°; C4-C5-C7-C8 69°; C5-C7-C8-N9 -117°; C14-C15-C16-F17 122° | 0.11 |
| 5 | C3-C4-C5-O6 2°; C4-C5-C7-C8 180°; C5-C7-C8-N9 109°; C14-C15-C16-F17 4° | 0.53 |

CC(=O)NCN(C)C(=O)CC(C)(C)C:

| conformer | shape | ΔE (kcal/mol) |
| --- | --- | --- |
| 1 | C1-C2-N4-C5 -174°; C2-N4-C5-N6 79°; N4-C5-N6-C7 -106°; C5-N6-C8-O9 2°; N6-C8-C10-C11 101° | 0.00 |
| 2 | C1-C2-N4-C5 -176°; C2-N4-C5-N6 80°; N4-C5-N6-C7 -106°; C5-N6-C8-O9 1°; N6-C8-C10-C11 102° | 0.02 |
| 3 | C1-C2-N4-C5 174°; C2-N4-C5-N6 -80°; N4-C5-N6-C7 109°; C5-N6-C8-O9 2°; N6-C8-C10-C11 95° | 0.30 |
| 4 | C1-C2-N4-C5 -172°; C2-N4-C5-N6 77°; N4-C5-N6-C7 -99°; C5-N6-C8-O9 4°; N6-C8-C10-C11 179° | 0.31 |

CN(C)[C@@H]1C=CC=CC1=O:

| conformer | shape | ΔE (kcal/mol) |
| --- | --- | --- |
| 1 | C1-N2-C4-C5 -158° | 0.00 |
| 2 | C1-N2-C4-C5 -68° | 2.61 |
| 3 | C1-N2-C4-C5 -45° | 2.88 |

C=C[C@@H](OC/C=C/c1ccc(Cl)cc1)C1CCC1:

| conformer | shape | ΔE (kcal/mol) |
| --- | --- | --- |
| 1 | C1-C2-C3-O4 123°; C2-C3-O4-C5 -71°; C3-O4-C5-C6 -69°; O4-C5-C6-C7 123°; C6-C7-C8-C9 173° | 0.00 |
| 2 | C1-C2-C3-O4 124°; C2-C3-O4-C5 -73°; C3-O4-C5-C6 177°; O4-C5-C6-C7 -3°; C6-C7-C8-C9 -6° | 0.23 |
| 3 | C1-C2-C3-O4 -7°; C2-C3-O4-C5 -86°; C3-O4-C5-C6 -76°; O4-C5-C6-C7 123°; C6-C7-C8-C9 11° | 0.31 |
| 4 | C1-C2-C3-O4 124°; C2-C3-O4-C5 -72°; C3-O4-C5-C6 171°; O4-C5-C6-C7 124°; C6-C7-C8-C9 -13° | 0.58 |
| 5 | C1-C2-C3-O4 -10°; C2-C3-O4-C5 -81°; C3-O4-C5-C6 168°; O4-C5-C6-C7 -3°; C6-C7-C8-C9 169° | 0.61 |